Enthalpies of homolysis of N#CCCOCCl (computed, isolated molecules, 298.15 K, ±1.8 kJ/mol):

bond	radicals formed	enthalpy of homolysis (kJ/mol)
C-C	[C]#N + [CH2]COCCl	504
C-H	N#CC[CH]OCCl + [H]	409
C-H	N#CCCO[CH]Cl + [H]	405
C-H	N#C[CH]COCCl + [H]	395
C-O	N#CCC[O] + [CH2]Cl	361
C-O	[CH2]CC#N + [O]CCl	360
C-Cl	[CH2]OCCC#N + [Cl]	348
C-C	[CH2]C#N + [CH2]OCCl	339